**Calculated bond lengths and angles (isolated molecules, atoms numbered as in the SMILES, hydrogens last)**

**C#C[C@@H]1CCC[C@@H]2[C@@H](CCCC3CSCSC3)[C@H](OCC)C[C@@H]21**

| bond | length (Å) |
| --- | --- |
| C1#C2 | 1.206 |
| C2-C3 | 1.464 |
| C3-C4 | 1.533 |
| C4-C5 | 1.523 |
| C5-C6 | 1.522 |
| C6-C7 | 1.530 |
| C7-C8 | 1.545 |
| C8-C9 | 1.527 |
| C9-C10 | 1.527 |
| C10-C11 | 1.526 |
| C11-C12 | 1.534 |
| C12-C13 | 1.527 |
| C13-S14 | 1.807 |
| S14-C15 | 1.801 |
| C15-S16 | 1.801 |
| S16-C17 | 1.808 |
| C8-C18 | 1.543 |
| C18-O19 | 1.416 |
| O19-C20 | 1.419 |
| C20-C21 | 1.518 |
| C18-C22 | 1.530 |
| C22-C23 | 1.527 |
| C23-C3 | 1.535 |
| C23-C7 | 1.539 |
| C17-C12 | 1.526 |

| angle | value (degrees) |
| --- | --- |
| C1-C2-C3 | 178.8 |
| C2-C3-C4 | 111.5 |
| C2-C3-C23 | 111.2 |
| C4-C3-C23 | 112.4 |
| C3-C4-C5 | 110.2 |
| C4-C5-C6 | 110.3 |
| C5-C6-C7 | 112.4 |
| C6-C7-C8 | 111.3 |
| C6-C7-C23 | 112.0 |
| C8-C7-C23 | 103.9 |
| C7-C8-C9 | 113.1 |
| C7-C8-C18 | 105.5 |
| C9-C8-C18 | 112.8 |
| C8-C9-C10 | 114.3 |

**C#C[C@@H]1CCC[C@@H]2[C@H]1C[C@@H](OCC)[C@@H]2CCCC1CSCSC1**

| bond | length (Å) |
| --- | --- |
| C1#C2 | 1.207 |
| C2-C3 | 1.467 |
| C3-C4 | 1.536 |
| C4-C5 | 1.523 |
| C5-C6 | 1.525 |
| C6-C7 | 1.531 |
| C7-C8 | 1.534 |
| C8-C9 | 1.530 |
| C9-C10 | 1.535 |
| C10-O11 | 1.420 |
| O11-C12 | 1.411 |
| C12-C13 | 1.510 |
| C10-C14 | 1.552 |
| C14-C15 | 1.525 |
| C15-C16 | 1.530 |
| C16-C17 | 1.527 |
| C17-C18 | 1.526 |
| C18-C19 | 1.530 |
| C19-S20 | 1.809 |
| S20-C21 | 1.801 |
| C21-S22 | 1.802 |
| S22-C23 | 1.808 |
| C8-C3 | 1.535 |
| C23-C18 | 1.529 |
| C14-C7 | 1.539 |

| angle | value (degrees) |
| --- | --- |
| C1-C2-C3 | 178.7 |
| C2-C3-C4 | 110.2 |
| C2-C3-C8 | 109.9 |
| C4-C3-C8 | 111.7 |
| C3-C4-C5 | 111.2 |
| C4-C5-C6 | 110.8 |
| C5-C6-C7 | 111.3 |
| C6-C7-C8 | 111.2 |
| C6-C7-C14 | 113.8 |
| C8-C7-C14 | 101.5 |
| C7-C8-C9 | 102.9 |
| C7-C8-C3 | 114.5 |
| C9-C8-C3 | 115.2 |
| C8-C9-C10 | 105.0 |

**C#C[C@@H]1CCC[C@@H]2[C@H]1C[C@H](OCC)[C@H]2CCCC1CSCSC1**

| bond | length (Å) |
| --- | --- |
| C1#C2 | 1.206 |
| C2-C3 | 1.467 |
| C3-C4 | 1.536 |
| C4-C5 | 1.523 |
| C5-C6 | 1.523 |
| C6-C7 | 1.531 |
| C7-C8 | 1.540 |
| C8-C9 | 1.526 |
| C9-C10 | 1.530 |
| C10-O11 | 1.414 |
| O11-C12 | 1.418 |
| C12-C13 | 1.517 |
| C10-C14 | 1.540 |
| C14-C15 | 1.523 |
| C15-C16 | 1.523 |
| C16-C17 | 1.525 |
| C17-C18 | 1.528 |
| C18-C19 | 1.529 |
| C19-S20 | 1.808 |
| S20-C21 | 1.802 |
| C21-S22 | 1.801 |
| S22-C23 | 1.810 |
| C8-C3 | 1.536 |
| C23-C18 | 1.530 |
| C14-C7 | 1.546 |

| angle | value (degrees) |
| --- | --- |
| C1-C2-C3 | 178.9 |
| C2-C3-C4 | 110.2 |
| C2-C3-C8 | 109.9 |
| C4-C3-C8 | 112.0 |
| C3-C4-C5 | 111.0 |
| C4-C5-C6 | 110.1 |
| C5-C6-C7 | 112.7 |
| C6-C7-C8 | 112.2 |
| C6-C7-C14 | 111.1 |
| C8-C7-C14 | 103.8 |
| C7-C8-C9 | 103.1 |
| C7-C8-C3 | 114.8 |
| C9-C8-C3 | 116.3 |
| C8-C9-C10 | 101.1 |

**COC(=O)n1ncnc1O**

| bond | length (Å) |
| --- | --- |
| C1-O2 | 1.439 |
| O2-C3 | 1.311 |
| C3=O4 | 1.215 |
| C3-N5 | 1.384 |
| N5:N6 | 1.378 |
| N6:C7 | 1.308 |
| C7:N8 | 1.373 |
| N8:C9 | 1.300 |
| C9-O10 | 1.315 |
| C9:N5 | 1.378 |

| angle | value (degrees) |
| --- | --- |
| C1-O2-C3 | 114.1 |
| O2-C3-O4 | 126.3 |
| O2-C3-N5 | 112.8 |
| O4-C3-N5 | 121.0 |
| C3-N5-N6 | 125.5 |
| C3-N5-C9 | 125.4 |
| N6-N5-C9 | 109.1 |
| N5-N6-C7 | 101.2 |
| N6-C7-N8 | 116.9 |
| C7-N8-C9 | 102.4 |
| N8-C9-O10 | 126.5 |
| N8-C9-N5 | 110.5 |
| O10-C9-N5 | 123.0 |

**CS(=O)(=O)COCOc1ccccc1**

| bond | length (Å) |
| --- | --- |
| C1-S2 | 1.764 |
| S2=O3 | 1.435 |
| S2=O4 | 1.433 |
| S2-C5 | 1.794 |
| C5-O6 | 1.400 |
| O6-C7 | 1.415 |
| C7-O8 | 1.396 |
| O8-C9 | 1.375 |
| C9:C10 | 1.391 |
| C10:C11 | 1.394 |
| C11:C12 | 1.387 |
| C12:C13 | 1.393 |
| C13:C14 | 1.386 |
| C14:C9 | 1.393 |

| angle | value (degrees) |
| --- | --- |
| C1-S2-O3 | 107.9 |
| C1-S2-O4 | 109.2 |
| C1-S2-C5 | 103.1 |
| O3-S2-O4 | 120.5 |
| O3-S2-C5 | 108.1 |
| O4-S2-C5 | 106.7 |
| S2-C5-O6 | 111.8 |
| C5-O6-C7 | 113.8 |
| O6-C7-O8 | 112.2 |
| C7-O8-C9 | 117.9 |
| O8-C9-C10 | 124.2 |
| O8-C9-C14 | 115.2 |
| C10-C9-C14 | 120.6 |
| C9-C10-C11 | 119.0 |

**O/N=C(\CCl)c1ccco1**

| bond | length (Å) |
| --- | --- |
| O1-N2 | 1.393 |
| N2=C3 | 1.285 |
| C3-C4 | 1.496 |
| C4-Cl5 | 1.789 |
| C3-C6 | 1.454 |
| C6:C7 | 1.362 |
| C7:C8 | 1.426 |
| C8:C9 | 1.356 |
| C9:O10 | 1.357 |
| O10:C6 | 1.363 |

| angle | value (degrees) |
| --- | --- |
| O1-N2-C3 | 111.6 |
| N2-C3-C4 | 124.2 |
| N2-C3-C6 | 116.4 |
| C4-C3-C6 | 119.3 |
| C3-C4-Cl5 | 110.0 |
| C3-C6-C7 | 133.6 |
| C3-C6-O10 | 116.2 |
| C7-C6-O10 | 110.2 |
| C6-C7-C8 | 106.1 |
| C7-C8-C9 | 106.2 |
| C8-C9-O10 | 110.6 |
| C9-O10-C6 | 106.8 |